## Conformers (calculated, gas phase, atoms numbered as in the SMILES, hydrogens last, ±0.1 kcal/mol)

### C[C@](CN)([C@H]1OCC[C@H]1B(O)O)S(=O)(=O)c1cccs1

conformer	shape	relative energy (kcal/mol)
1	C1-C2-C3-N4 -49°; C2-C3-N4-H26 177°; C1-C2-C5-O6 64°; C8-C9-B10-O11 25°; C9-B10-O11-H34 -178°; hydrogen bond N4-H···O6 2.21 Å; hydrogen bond O12-H···O14 1.91 Å	0.00
2	C1-C2-C3-N4 -55°; C2-C3-N4-H26 70°; C1-C2-C5-O6 62°; C8-C9-B10-O11 -151°; C9-B10-O11-H34 -14°; hydrogen bond N4-H···O6 2.21 Å; hydrogen bond O11-H···O14 1.92 Å	0.23
3	C1-C2-C3-N4 -54°; C2-C3-N4-H26 -156°; C1-C2-C5-O6 -174°; C8-C9-B10-O11 33°; C9-B10-O11-H34 179°	5.65
4	C1-C2-C3-N4 -58°; C2-C3-N4-H26 148°; C1-C2-C5-O6 -174°; C8-C9-B10-O11 -158°; C9-B10-O11-H34 178°	8.01

### C[C@](CN)([C@H]1OCC[C@@H]1B(O)O)S(=O)(=O)c1cccs1

conformer	shape	relative energy (kcal/mol)
1	C1-C2-C3-N4 59°; C2-C3-N4-H26 151°; C1-C2-C5-O6 62°; C8-C9-B10-O11 -172°; C9-B10-O11-H34 0°; hydrogen bond O11-H···O15 1.86 Å	0.00
2	C1-C2-C3-N4 -72°; C2-C3-N4-H26 -63°; C1-C2-C5-O6 154°; C8-C9-B10-O11 152°; C9-B10-O11-H34 3°; hydrogen bond N4-H···O6 2.26 Å; hydrogen bond O11-H···O14 1.93 Å	0.73
3	C1-C2-C3-N4 157°; C2-C3-N4-H26 134°; C1-C2-C5-O6 159°; C8-C9-B10-O11 -28°; C9-B10-O11-H34 -179°; hydrogen bond O12-H···O15 1.93 Å	4.66
4	C1-C2-C3-N4 174°; C2-C3-N4-H26 63°; C1-C2-C5-O6 -55°; C8-C9-B10-O11 -71°; C9-B10-O11-H34 0°	7.76
5	C1-C2-C3-N4 167°; C2-C3-N4-H26 168°; C1-C2-C5-O6 53°; C8-C9-B10-O11 -118°; C9-B10-O11-H34 -180°	7.80

### C[C@](CN)([C@@H]1OCC[C@H]1B(O)O)S(=O)(=O)c1cccs1

conformer	shape	relative energy (kcal/mol)
1	C1-C2-C3-N4 -173°; C2-C3-N4-H26 75°; C1-C2-C5-O6 64°; C8-C9-B10-O11 163°; C9-B10-O11-H34 2°; hydrogen bond O11-H···O14 1.96 Å	0.00
2	C1-C2-C3-N4 -167°; C2-C3-N4-H26 -51°; C1-C2-C5-O6 72°; C8-C9-B10-O11 -97°; C9-B10-O11-H34 179°; hydrogen bond N4-H···O15 2.23 Å	0.07
3	C1-C2-C3-N4 -55°; C2-C3-N4-H26 94°; C1-C2-C5-O6 164°; C8-C9-B10-O11 -107°; C9-B10-O11-H34 -2°	3.06
4	C1-C2-C3-N4 -55°; C2-C3-N4-H26 -165°; C1-C2-C5-O6 166°; C8-C9-B10-O11 67°; C9-B10-O11-H34 -180°	4.91
5	C1-C2-C3-N4 48°; C2-C3-N4-H26 57°; C1-C2-C5-O6 -55°; C8-C9-B10-O11 -98°; C9-B10-O11-H34 178°	5.25